Calculated enthalpies of homolysis (gas phase, 298.15 K, some bonds left out, from a machine-learned potential, ±0.4 kcal/mol):

CCCOO:

bond	radicals formed	enthalpy of homolysis (kcal/mol)
O-O	CCC[O] + hydroxyl radical, [OH]	44.0
C-O	[CH2]CC + [O]O	70.3
O-H	CCCO[O] + hydrogen atom, [H]	85.0
C-C	methyl radical, [CH3] + [CH2]COO	90.4
C-H	C[CH]COO + hydrogen atom, [H]	99.4
C-H	[CH2]CCOO + hydrogen atom, [H]	101.4

CCOO:

bond	radicals formed	enthalpy of homolysis (kcal/mol)
O-O	CC[O] + hydroxyl radical, [OH]	44.1
C-O	ethyl radical, [CH2]C + [O]O	70.0
O-H	CCO[O] + hydrogen atom, [H]	84.9
C-H	[CH2]COO + hydrogen atom, [H]	102.5

COCCOO:

bond	radicals formed	enthalpy of homolysis (kcal/mol)
O-O	COCC[O] + hydroxyl radical, [OH]	45.0
C-O	[CH2]COC + [O]O	71.2
C-O	methyl radical, [CH3] + [O]CCOO	84.6
O-H	COCCO[O] + hydrogen atom, [H]	86.5
C-O	methoxy radical, C[O] + [CH2]COO	86.9
C-H	CO[CH]COO + hydrogen atom, [H]	95.5
C-H	[CH2]OCCOO + hydrogen atom, [H]	97.8

COCOO:

bond	radicals formed	enthalpy of homolysis (kcal/mol)
O-O	COC[O] + hydroxyl radical, [OH]	43.6
C-O	[CH2]OC + [O]O	73.2
C-O	methyl radical, [CH3] + [O]COO	83.5
O-H	COCO[O] + hydrogen atom, [H]	88.1
C-H	[CH2]OCOO + hydrogen atom, [H]	97.3

methyl hydroperoxide, COO:

bond	radicals formed	enthalpy of homolysis (kcal/mol)
O-O	methoxy radical, C[O] + hydroxyl radical, [OH]	44.1
C-O	methyl radical, [CH3] + [O]O	68.0
O-H	CO[O] + hydrogen atom, [H]	85.4